# Computed bond lengths and angles (gas phase, atoms numbered as in the SMILES, hydrogens last)

## NC(=O)/C=C\C=N/F

bond,length (Å)
N1-C2,1.358
C2=O3,1.218
C2-C4,1.490
C4=C5,1.342
C5-C6,1.456
C6=N7,1.280
N7-F8,1.414

angle,value (degrees)
N1-C2-O3,122.1
N1-C2-C4,113.5
O3-C2-C4,124.4
C2-C4-C5,125.8
C4-C5-C6,124.9
C5-C6-N7,126.2
C6-N7-F8,110.1

## NC(=O)/C=C/C=N/S

bond,length (Å)
N1-C2,1.361
C2=O3,1.216
C2-C4,1.487
C4=C5,1.340
C5-C6,1.448
C6=N7,1.285
N7-S8,1.692

angle,value (degrees)
N1-C2-O3,122.5
N1-C2-C4,114.5
O3-C2-C4,123.0
C2-C4-C5,120.3
C4-C5-C6,122.4
C5-C6-N7,119.4
C6-N7-S8,116.2

## NC(=O)/C=C/C=N\S

bond,length (Å)
N1-C2,1.360
C2=O3,1.216
C2-C4,1.489
C4=C5,1.339
C5-C6,1.453
C6=N7,1.286
N7-S8,1.695

angle,value (degrees)
N1-C2-O3,122.7
N1-C2-C4,114.5
O3-C2-C4,122.8
C2-C4-C5,120.3
C4-C5-C6,121.9
C5-C6-N7,127.9
C6-N7-S8,118.6

## NC(=O)/C=C\C=N\S

bond,length (Å)
N1-C2,1.361
C2=O3,1.219
C2-C4,1.486
C4=C5,1.344
C5-C6,1.453
C6=N7,1.288
N7-S8,1.692

angle,value (degrees)
N1-C2-O3,121.7
N1-C2-C4,113.7
O3-C2-C4,124.6
C2-C4-C5,125.4
C4-C5-C6,126.9
C5-C6-N7,116.6
C6-N7-S8,115.9

## NC(=O)/C=C/C=N\c1ccncc1

bond,length (Å)
N1-C2,1.359
C2=O3,1.215
C2-C4,1.490
C4=C5,1.338
C5-C6,1.460
C6=N7,1.278
N7-C8,1.405
C8:C9,1.392
C9:C10,1.387
C10:N11,1.337
N11:C12,1.335
C12:C13,1.389
C13:C8,1.393

angle,value (degrees)
N1-C2-O3,122.8
N1-C2-C4,114.6
O3-C2-C4,122.7
C2-C4-C5,120.3
C4-C5-C6,121.0
C5-C6-N7,127.4
C6-N7-C8,120.2
N7-C8-C9,119.8
N7-C8-C13,122.0
C9-C8-C13,118.1
C8-C9-C10,118.5
C9-C10-N11,124.2
C10-N11-C12,116.4
N11-C12-C13,124.2

## NC(=O)/C=C\C=N\c1ccncc1

bond,length (Å)
N1-C2,1.360
C2=O3,1.219
C2-C4,1.488
C4=C5,1.343
C5-C6,1.457
C6=N7,1.282
N7-C8,1.407
C8:C9,1.394
C9:C10,1.389
C10:N11,1.335
N11:C12,1.337
C12:C13,1.387
C13:C8,1.392

angle,value (degrees)
N1-C2-O3,121.8
N1-C2-C4,113.6
O3-C2-C4,124.5
C2-C4-C5,125.4
C4-C5-C6,126.5
C5-C6-N7,118.0
C6-N7-C8,117.3
N7-C8-C9,123.3
N7-C8-C13,118.7
C9-C8-C13,118.0
C8-C9-C10,118.5
C9-C10-N11,124.2
C10-N11-C12,116.6
N11-C12-C13,124.1